# Electron affinities of radicals, calculated (gas phase, 298.15 K, from a machine-learned potential, ±2 kJ/mol)

| radical | anion | electron affinity (kJ/mol) |
| --- | --- | --- |
| O=CC1=C[N]c2cc(F)ccc21 | O=Cc1c[n-]c2cc(F)ccc12 | 321.0 |
| O=CC1=C[N]c2cc([N+](=O)[O-])ccc21 | O=Cc1c[n-]c2cc([N+](=O)[O-])ccc12 | 372.1 |
| O=Cc1ccc2c(c1)[N]C=C2c1ccccc1 | O=Cc1ccc2c(-c3ccccc3)c[n-]c2c1 | 291.3 |
| [O]C(=O)c1c[nH]c2cc(C=O)ccc12 | O=Cc1ccc2c(C(=O)[O-])c[nH]c2c1 | 362.9 |
| O=Cc1ccc2c(c1)[N]C=C2C(=O)O | O=Cc1ccc2c(C(=O)O)c[n-]c2c1 | 347.1 |
| O=CC1=C[N]c2cc(C=O)ccc21 | O=Cc1ccc2c(C=O)c[n-]c2c1 | 351.9 |
| O=Cc1ccc2c(c1)[N]C=C2Cc1ccccc1 | O=Cc1ccc2c(Cc3ccccc3)c[n-]c2c1 | 287.5 |